## Computed bond strengths (gas phase, 298.15 K, ±1.9 kJ/mol)

### C#Cc1ncc(O)cn1

bond: radicals formed; bond dissociation enthalpy (kJ/mol)
O-H: C#Cc1ncc([O])cn1 + [H]; 367.3
C-H: C#Cc1n[c]c(O)cn1 + [H]; 441.3
C-O: C#Cc1nc[c]cn1 + [OH]; 467.6
C-H: [C]#Cc1ncc(O)cn1 + [H]; 560.2
C-C: [C]#C + Oc1cn[c]nc1; 561.4

### N#CCPCN

C-P: N#CC[PH] + [CH2]N; 278.1
C-P: [CH2]C#N + NC[PH]; 281.5
C-N: [CH2]PCC#N + [NH2]; 342.4
P-H: N#CC[P]CN + [H]; 342.7
C-H: N#CCP[CH]N + [H]; 367.5
C-H: N#C[CH]PCN + [H]; 377.8
N-H: N#CCPC[NH] + [H]; 413.6
C-C: [C]#N + [CH2]PCN; 492.9

### Cc1nccnc1Br

C-Br: Cc1[c]nccn1 + [Br]; 322.0
C-H: [CH2]c1nccnc1Br + [H]; 381.5
C-C: [CH3] + Brc1[c]nccn1; 428.3
C-H: Cc1n[c]cnc1Br + [H]; 453.6
C-H: Cc1nc[c]nc1Br + [H]; 455.6